**Enthalpies of isomers, calculated (isolated molecules, 298.15 K)**

C11H21N (±0.2 kcal/mol)

| isomer | relative enthalpy (kcal/mol) |
| --- | --- |
| CN[C@H]1CCC[C@@H]2CCCC[C@@H]21 | 2.3 |
| CN[C@H]1CCC[C@H]2CCCC[C@H]21 | 1.7 |
| CN[C@H]1CCC[C@@H]2CCCC[C@H]21 | 0.5 |
| CN[C@H]1CCC[C@H]2CCCC[C@@H]21 | 0.0 |

C13H23N3O (±0.7 kcal/mol)

| isomer | relative enthalpy (kcal/mol) |
| --- | --- |
| NC(=O)[C@H]1CC[C@]23CCC[C@H]2NCC[C@H]3NC1 | 1.7 |
| CCOc1ncnc(NC(C)(C)C)c1C(C)C | 0.0 |

C9H11F2N (±0.5 kcal/mol)

| isomer | relative enthalpy (kcal/mol) |
| --- | --- |
| C=C[C@H](C#N)C[C@@H](C=C)C(F)F | 31.8 |
| N#CC[C@H]1CCC=C[C@@H]1C(F)F | 10.0 |
| CN(C)c1ccc(C(F)F)cc1 | 9.8 |
| CNc1c(C)cccc1C(F)F | 3.9 |
| Nc1ccc([C@H](F)CCF)cc1 | 0.6 |
| FC(F)CCCc1ccncc1 | 0.0 |

C10H8ClN3O2S2 (±0.3 kcal/mol)

| isomer | relative enthalpy (kcal/mol) |
| --- | --- |
| O=S(=O)(N/C=C/c1cnsc1Cl)c1cccnc1 | 0.6 |
| O=S(=O)(N/C=C\c1cnsc1Cl)c1cccnc1 | 0.0 |